## Calculated isomers (gas phase, 298.15 K)

### C4H4N2O6 (±0.9 kJ/mol)

isomer,relative enthalpy (kJ/mol)
O=C(O)CC(=O)O/N=C/[N+](=O)[O-],0
O=C(O)CC(=O)O/N=C\[N+](=O)[O-],11

### C5H5N3O (±1.7 kJ/mol)

isomer,relative enthalpy (kJ/mol)
NC(=O)c1ccncn1,0
N#Cc1cc(CO)n[nH]1,150
COc1cc(C#N)n[nH]1,179
N#CCc1cc(N)no1,199

### C6H6BrNO2 (±0.8 kJ/mol)

isomer,relative enthalpy (kJ/mol)
N#CC[C@@H](O)/C=C/C(=O)Br,0
N#CC[C@@H](O)/C=C\C(=O)Br,5